Enthalpies of isomers (calculated, gas phase, 298.15 K, from a machine-learned potential, ±1 kJ/mol)

**C8H7F3N2O2**

isomer	ΔH relative to the lowest isomer listed (kJ/mol)
C=C(OC(F)(F)F)c1cc(/C=N/O)c[nH]1	1.8
C=C(OC(F)(F)F)c1cc(/C=N\O)c[nH]1	0.0

**C12H14O2**

isomer	ΔH relative to the lowest isomer listed (kJ/mol)
C=C(C)[C@H]1CC[C@@H](c2ccco2)C1=O	0.6
C=C(C)[C@H]1CC[C@H](c2ccco2)C1=O	0.0

**C14H16N2O**

isomer	ΔH relative to the lowest isomer listed (kJ/mol)
c1cc2ccc(NC[C@H]3CO[C@H]4C[C@@H]34)cc2[nH]1	3.3
c1cc2ccc(NC[C@H]3CO[C@@H]4C[C@H]34)cc2[nH]1	0.0

**C8H11NO3S**

isomer	ΔH relative to the lowest isomer listed (kJ/mol)
NC(=O)[C@H]1CC[C@@H]2S[C@@]2(C(=O)O)C1	129.1
NC(=O)[C@H]1CC[C@H]2S[C@]2(C(=O)O)C1	128.9
NC(=O)[C@H]1CC[C@H]2S[C@@]2(C(=O)O)C1	13.1
NC(=O)[C@H]1CC[C@@H]2S[C@]2(C(=O)O)C1	0.0